# Computed enthalpies of isomers (isolated molecules, 298.15 K)

## C6H11FO3 (±1.9 kJ/mol)

isomer,relative enthalpy (kJ/mol)
COCCC(=O)[C@@H](O)CF,109.7
O=C(CCF)[C@@H](O)CCO,60.9
CO[C@@](O)(CF)CC(C)=O,57.2
CC(=O)CC(O)(O)CCF,0.0

## C10H11NS (±0.9 kJ/mol)

isomer,relative enthalpy (kJ/mol)
N#CC[C@@H]1CC[C@@H]1c1cccs1,5.5
N#CC[C@@H]1CC[C@H]1c1cccs1,0.0

## C9H12O (±0.8 kJ/mol)

isomer,relative enthalpy (kJ/mol)
C#CCC(=O)/C=C\CCC,8.2
C#CCC(=O)/C=C/CCC,0.0

## C17H29N4OPS (±1.4 kJ/mol)

isomer,relative enthalpy (kJ/mol)
CP(C)C[C@@H](CN(C(=O)CS)[C@H]1CN[C@H](CN)C1)c1ccccn1,6.9
CP(C)C[C@@H](CN(C(=O)CS)[C@@H]1CN[C@H](CN)C1)c1ccccn1,2.7
CP(C)C[C@@H](CN(C(=O)CS)[C@H]1CN[C@@H](CN)C1)c1ccccn1,0.3
CP(C)C[C@@H](CN(C(=O)CS)[C@@H]1CN[C@@H](CN)C1)c1ccccn1,0.0

## C13H17N3O (±1.1 kJ/mol)

isomer,relative enthalpy (kJ/mol)
C=C[C@@H](N/C=C\c1ccc(N)cc1)NC(C)=O,7.2
C=C[C@@H](N/C=C/c1ccc(N)cc1)NC(C)=O,0.0

## C4H10N2 (±0.7 kJ/mol)

isomer,relative enthalpy (kJ/mol)
NC/C=C\CN,8.5
NC/C=C/CN,0.0